Relaxed molecules: calculated positions (Å); atoms in the order of the SMILES, hydrogens last

{"atoms": ["C", "N", "C", "C", "C", "C", "C", "C", "C", "C", "N", "O", "H", "H", "H", "H", "H", "H", "H", "H", "H", "H", "H", "H", "H", "H", "H", "H", "H", "H"],
 "positions": [[-1.859, -0.625, -2.581], [-1.616, -0.196, -1.212], [-0.341, -0.532, -0.732], [0.412, 0.196, 0.1], [1.733, -0.233, 0.688], [2.784, 0.827, 0.344], [2.201, -1.587, 0.168], [1.585, -0.304, 2.211], [-2.042, 1.163, -0.949], [-2.461, 1.409, 0.495], [-2.937, 0.319, 1.14], [-2.424, 2.524, 0.978], [-1.566, -1.667, -2.689], [-1.297, -0.03, -3.312], [-2.921, -0.541, -2.804], [-0.011, -1.507, -1.068], [0.068, 1.17, 0.431], [3.739, 0.583, 0.812], [2.933, 0.887, -0.735], [2.473, 1.81, 0.698], [1.495, -2.379, 0.425], [2.328, -1.575, -0.915], [3.161, -1.84, 0.617], [0.859, -1.069, 2.491], [2.54, -0.548, 2.678], [1.243, 0.651, 2.614], [-2.918, 1.372, -1.562], [-1.275, 1.904, -1.195], [-3.129, 0.404, 2.121], [-2.756, -0.584, 0.738]]}

Bonds of each atom but hydrogen, with their lengths:
C1: N2 1.455, H13 1.088, H14 1.097, H15 1.088
N2: C1 1.455, C3 1.403, C9 1.448
C3: N2 1.403, C4 1.338, H16 1.083
C4: C3 1.338, C5 1.508, H17 1.085
C5: C4 1.508, C6 1.532, C7 1.524, C8 1.532
C6: C5 1.532, H18 1.091, H19 1.091, H20 1.090
C7: C5 1.524, H21 1.092, H22 1.090, H23 1.090
C8: C5 1.532, H24 1.091, H25 1.091, H26 1.092
C9: N2 1.448, C10 1.524, H27 1.089, H28 1.094
C10: C9 1.524, N11 1.353, O12 1.216
N11: C10 1.353, H29 1.003, H30 1.005
O12: C10 1.216

Double bonds: C3=C4, C10=O12

SMILES: CN(/C=C/C(C)(C)C)CC(N)=O


{"atoms": ["O", "C", "O", "C", "C", "N", "C", "O", "C", "C", "Cl", "H", "H", "H", "H", "H", "H", "H", "H"],
 "positions": [[-0.802, -0.711, 3.093], [0.35, -0.387, 3.204], [1.106, -0.699, 4.27], [1.129, 0.412, 2.193], [0.326, 0.662, 0.961], [0.776, 0.337, -0.183], [-0.037, 0.672, -1.293], [-0.451, 1.79, -1.486], [-0.263, -0.481, -2.233], [-1.179, -0.092, -3.37], [-1.403, -1.475, -4.477], [0.541, -1.204, 4.869], [2.056, -0.102, 1.948], [1.394, 1.362, 2.662], [-0.651, 1.129, 1.081], [-0.67, -1.321, -1.668], [0.708, -0.809, -2.607], [-2.162, 0.193, -3.012], [-0.768, 0.725, -3.952]]}

Bonds of each atom but hydrogen, with their lengths:
O1: C2 1.202
C2: O1 1.202, O3 1.344, C4 1.506
O3: C2 1.344, H12 0.966
C4: C2 1.506, C5 1.492, H13 1.088, H14 1.092
C5: C4 1.492, N6 1.272, H15 1.090
N6: C5 1.272, C7 1.416
C7: N6 1.416, O8 1.208, C9 1.505
O8: C7 1.208
C9: C7 1.505, C10 1.511, H16 1.091, H17 1.091
C10: C9 1.511, Cl11 1.786, H18 1.084, H19 1.084
Cl11: C10 1.786

Double bonds: O1=C2, C5=N6, C7=O8

SMILES: O=C(O)C/C=N/C(=O)CCCl


{"atoms": ["C", "O", "C", "C", "S", "C", "C", "C", "C", "C", "C", "C", "C", "H", "H", "H", "H", "H", "H", "H", "H", "H", "H", "H", "H", "H", "H", "H", "H"],
 "positions": [[1.441, 1.634, -3.094], [1.128, 0.924, -1.918], [1.38, -0.456, -2.07], [1.038, -1.175, -0.787], [2.171, -0.853, 0.586], [1.604, 0.749, 1.219], [0.528, 0.653, 2.303], [-0.757, 0.061, 1.796], [-1.597, 0.809, 0.97], [-2.748, 0.249, 0.429], [-3.077, -1.074, 0.709], [-2.252, -1.825, 1.538], [-1.101, -1.26, 2.078], [2.503, 1.544, -3.339], [1.202, 2.68, -2.917], [0.854, 1.27, -3.942], [0.762, -0.853, -2.887], [2.433, -0.618, -2.326], [1.11, -2.25, -0.959], [0.015, -0.956, -0.487], [2.495, 1.225, 1.627], [1.266, 1.342, 0.372], [0.341, 1.662, 2.682], [0.908, 0.057, 3.133], [-1.337, 1.834, 0.736], [-3.385, 0.842, -0.212], [-3.971, -1.512, 0.29], [-2.501, -2.853, 1.762], [-0.452, -1.852, 2.709]]}

Bonds of each atom but hydrogen, with their lengths:
C1: O2 1.409, H14 1.094, H15 1.087, H16 1.094
O2: C1 1.409, C3 1.411
C3: O2 1.411, C4 1.510, H17 1.099, H18 1.096
C4: C3 1.510, S5 1.809, H19 1.091, H20 1.088
S5: C4 1.809, C6 1.813
C6: S5 1.813, C7 1.530, H21 1.089, H22 1.088
C7: C6 1.530, C8 1.503, H23 1.094, H24 1.090
C8: C7 1.503, C9 1.395, C13 1.394
C9: C8 1.395, C10 1.390, H25 1.083
C10: C9 1.390, C11 1.392, H26 1.081
C11: C10 1.392, C12 1.390, H27 1.080
C12: C11 1.390, C13 1.391, H28 1.081
C13: C8 1.394, C12 1.391, H29 1.082

Aromatic bonds: C8:C9, C8:C13, C9:C10, C10:C11, C11:C12, C12:C13

SMILES: COCCSCCc1ccccc1


{"atoms": ["C", "C", "O", "C", "C", "C", "C", "C", "O", "S", "C", "O", "O", "H", "H", "H", "H", "H", "H", "H", "H", "H", "H", "H", "H"],
 "positions": [[-1.047, -2.848, -0.163], [-0.584, -1.997, -1.075], [-0.483, -0.639, -0.97], [-0.98, -0.067, 0.219], [-0.119, -0.218, 1.436], [1.215, -0.16, 1.472], [2.139, 0.07, 0.349], [3.406, 0.757, 0.608], [3.378, -0.658, 0.445], [-1.178, 1.699, -0.138], [-2.238, 1.706, -1.548], [0.092, 2.233, -0.527], [-1.886, 2.247, 0.98], [-1.07, -3.896, -0.411], [-1.379, -2.55, 0.819], [-0.222, -2.316, -2.04], [-1.991, -0.432, 0.418], [-0.66, -0.349, 2.364], [1.703, -0.295, 2.431], [1.728, 0.129, -0.646], [3.871, 1.308, -0.198], [3.625, 1.097, 1.612], [-1.734, 1.209, -2.37], [-3.174, 1.217, -1.292], [-2.41, 2.756, -1.776]]}

Bonds of each atom but hydrogen, with their lengths:
C1: C2 1.331, H14 1.077, H15 1.079
C2: C1 1.331, O3 1.366, H16 1.079
O3: C2 1.366, C4 1.410
C4: O3 1.410, C5 1.498, S10 1.813, H17 1.093
C5: C4 1.498, C6 1.336, H18 1.082
C6: C5 1.336, C7 1.472, H19 1.084
C7: C6 1.472, C8 1.464, O9 1.440, H20 1.078
C8: C7 1.464, O9 1.425, H21 1.081, H22 1.082
O9: C7 1.440, C8 1.425
S10: C4 1.813, C11 1.764, O12 1.432, O13 1.432
C11: S10 1.764, H23 1.085, H24 1.087, H25 1.088
O12: S10 1.432
O13: S10 1.432

Double bonds: C1=C2, C5=C6, S10=O12, S10=O13

SMILES: C=CO[C@@H](/C=C\[C@H]1CO1)S(C)(=O)=O